**Binding of pairs of molecules (computed, isolated molecules, best geometry found, against the relaxed molecules far apart, from a machine-learned potential, ±0.4 kJ/mol)**

| pair | binding energy (kJ/mol) |
| --- | --- |
| CC#C[P@@H]C with aniline (Nc1ccccc1) | 24.5 |
| fluoride ([F-]) with chloromethane (CCl) | 71.8 |